Geometry (computed, gas phase, Å, at the energy minimum)

39
C12H18N4O4S
H 1.150 3.328 -1.160
C -1.785 -0.841 2.846
O 1.276 -1.608 -5.820
C 1.738 0.155 4.467
H -2.880 0.891 1.176
O 1.304 1.679 -3.148
H -2.710 -1.417 2.858
C 0.832 0.900 -2.358
H 1.683 -0.913 4.662
H 2.745 0.409 4.148
C -1.351 -0.595 1.405
H -1.038 -1.400 3.408
O 0.791 0.522 3.454
H 2.326 2.192 -0.502
H -3.240 0.665 -1.281
C -2.285 0.412 -0.820
C 0.970 -0.088 2.280
N 1.247 -0.510 -4.929
S -1.308 1.921 -1.046
C 1.275 2.483 -0.488
H -1.965 0.099 3.369
H -0.377 1.328 1.473
H 0.276 -0.998 -1.862
H 0.804 -3.601 -5.652
C -2.523 0.012 0.632
H -1.081 -1.551 0.948
N 0.585 -0.426 -2.634
C 0.417 1.307 -0.934
O 1.879 -0.848 2.051
H -1.854 -0.396 -1.407
C -0.095 0.292 1.274
H 1.456 0.722 5.346
H 0.996 2.785 0.521
H 1.421 -0.193 0.016
N 0.464 0.138 -0.070
N 0.540 -2.415 -3.906
H -3.339 -0.717 0.647
C 0.806 -1.064 -3.829
C 0.851 -2.658 -5.135

Structure: COC(=O)[C@H]1N[C@@](C)(C(=O)Nc2ncon2)SCC[C@@H]1C